Bond lengths and angles (calculated, isolated molecules, atoms numbered as in the SMILES, hydrogens last)

**O=P(O)(O)OCCCl**

bond,length (Å)
O1=P2,1.456
P2-O3,1.571
P2-O4,1.573
P2-O5,1.588
O5-C6,1.425
C6-C7,1.507
C7-Cl8,1.789

angle,value (degrees)
O1-P2-O3,118.3
O1-P2-O4,116.0
O1-P2-O5,113.4
O3-P2-O4,98.9
O3-P2-O5,104.6
O4-P2-O5,103.5
P2-O5-C6,120.6
O5-C6-C7,110.2
C6-C7-Cl8,111.5

**NS(=O)(=O)CC=O**

bond,length (Å)
N1-S2,1.639
S2=O3,1.428
S2=O4,1.425
S2-C5,1.773
C5-C6,1.512
C6=O7,1.204

angle,value (degrees)
N1-S2-O3,107.1
N1-S2-O4,108.9
N1-S2-C5,102.6
O3-S2-O4,122.2
O3-S2-C5,107.1
O4-S2-C5,107.2
S2-C5-C6,112.1
C5-C6-O7,122.3

**C=C(C)c1cccnc1-c1ccc(N)cc1**

bond,length (Å)
C1=C2,1.337
C2-C3,1.503
C2-C4,1.487
C4:C5,1.394
C5:C6,1.386
C6:C7,1.387
C7:N8,1.331
N8:C9,1.342
C9-C10,1.480
C10:C11,1.395
C11:C12,1.388
C12:C13,1.396
C13-N14,1.395
C13:C15,1.397
C15:C16,1.385
C9:C4,1.410
C16:C10,1.397

angle,value (degrees)
C1-C2-C3,122.1
C1-C2-C4,120.4
C3-C2-C4,117.3
C2-C4-C5,118.4
C2-C4-C9,124.1
C5-C4-C9,117.4
C4-C5-C6,120.3
C5-C6-C7,117.8
C6-C7-N8,123.3
C7-N8-C9,119.0
N8-C9-C10,114.8
N8-C9-C4,122.1
C10-C9-C4,123.1
C9-C10-C11,122.3

**C=C(C)[C@@H]1O[C@@H]1C(C)C**

bond,length (Å)
C1=C2,1.333
C2-C3,1.500
C2-C4,1.484
C4-O5,1.426
O5-C6,1.431
C6-C7,1.501
C7-C8,1.524
C7-C9,1.524
C6-C4,1.473

angle,value (degrees)
C1-C2-C3,123.6
C1-C2-C4,121.7
C3-C2-C4,114.7
C2-C4-O5,118.4
C2-C4-C6,123.6
O5-C4-C6,59.1
C4-O5-C6,62.1
O5-C6-C7,117.2
O5-C6-C4,58.8
C7-C6-C4,124.0
C6-C7-C8,109.7
C6-C7-C9,109.5
C8-C7-C9,111.4